## Electron affinities of radicals, computed (gas phase, 298.15 K, ±0.5 kcal/mol)

| radical | anion | electron affinity (kcal/mol) |
| --- | --- | --- |
| C[C](OC(C)=O)S(C)=O | CC(=O)O[C-](C)S(C)=O | 39.4 |
| [CH2]C(=O)OC(C)N | [CH2-]C(=O)OC(C)N | 41.2 |
| [CH2]C(=O)OC(C)Cc1ccccc1 | [CH2-]C(=O)OC(C)Cc1ccccc1 | 44.4 |
| [CH2]S(=O)CC(C)OC(C)=O | [CH2-]S(=O)CC(C)OC(C)=O | 44.8 |
| [CH2]C(=O)OC(C)P(C)C | [CH2-]C(=O)OC(C)P(C)C | 45.8 |
| [CH2]S(=O)C(C)OC(C)=O | [CH2-]S(=O)C(C)OC(C)=O | 46.5 |
| CC(=O)OC(C)[CH]S(C)=O | CC(=O)OC(C)[CH-]S(C)=O | 48.0 |
| [CH2]C(=O)OC(C)Cc1ccncc1 | [CH2-]C(=O)OC(C)Cc1ccncc1 | 48.2 |
| [CH2]C(=O)OC(C)C[N+](=O)[O-] | [CH2-]C(=O)OC(C)C[N+](=O)[O-] | 49.9 |
| [CH2]C(=O)OC(C)CS(C)=O | [CH2-]C(=O)OC(C)CS(C)=O | 50.3 |
| [CH2]C(=O)OC(C)Oc1ccccc1 | [CH2-]C(=O)OC(C)Oc1ccccc1 | 50.4 |
| [CH2]C(=O)OC(C)Cc1ccc(C#N)cc1 | [CH2-]C(=O)OC(C)Cc1ccc(C#N)cc1 | 51.4 |
| [CH2]C(=O)OC(C)Cc1ccc([N+](=O)[O-])cc1 | [CH2-]C(=O)OC(C)Cc1ccc([N+](=O)[O-])cc1 | 51.8 |
| [CH2]C(=O)OC(C)c1ccc([N+](=O)[O-])cc1 | [CH2-]C(=O)OC(C)c1ccc([N+](=O)[O-])cc1 | 52.3 |
| [CH2]C(=O)OC(C)S(C)=O | [CH2-]C(=O)OC(C)S(C)=O | 55.9 |